Isomers of C5H8O4, computed (gas phase, 298.15 K, ±0.008 eV):

| isomer | ΔH relative to the lowest isomer listed (eV) |
| --- | --- |
| CO[C@@H]1C[C@H](O)C(=O)O1 | 0.056 |
| CO[C@@H]1C[C@@H](O)C(=O)O1 | 0.000 |